Conformers of O=S(=O)(N[C@@H]1C[C@H]([C@@H](CCCl)CC(F)F)SCN1)c1ncns1, calculated (gas phase, atoms numbered as in the SMILES, hydrogens last, machine-learned potential, ±0.4 kJ/mol)

{"conformer": "1", "shape": "O1-S2-N4-C5 21°; S2-N4-C5-C6 59°; C6-C7-C8-C9 172°; C7-C8-C9-C10 -165°; C8-C9-C10-Cl11 179°; N4 on C5 equatorial; C8 on C7 equatorial; hydrogen bond N18-H···O1 2.29 Å", "delta_e_kj_per_mol": 0.0}
{"conformer": "2", "shape": "O1-S2-N4-C5 -177°; S2-N4-C5-C6 -106°; C6-C7-C8-C9 46°; C7-C8-C9-C10 75°; C8-C9-C10-Cl11 -68°; N4 on C5 equatorial; C8 on C7 equatorial", "delta_e_kj_per_mol": 2.2}
{"conformer": "3", "shape": "O1-S2-N4-C5 157°; S2-N4-C5-C6 57°; C6-C7-C8-C9 -59°; C7-C8-C9-C10 -129°; C8-C9-C10-Cl11 -180°; N4 on C5 equatorial; C8 on C7 equatorial", "delta_e_kj_per_mol": 10.0}
{"conformer": "4", "shape": "O1-S2-N4-C5 -168°; S2-N4-C5-C6 -126°; C6-C7-C8-C9 179°; C7-C8-C9-C10 -171°; C8-C9-C10-Cl11 171°; N4 on C5 equatorial; C8 on C7 equatorial", "delta_e_kj_per_mol": 12.8}
{"conformer": "5", "shape": "O1-S2-N4-C5 47°; S2-N4-C5-C6 -84°; C6-C7-C8-C9 45°; C7-C8-C9-C10 -177°; C8-C9-C10-Cl11 -85°; N4 on C5 equatorial; C8 on C7 equatorial", "delta_e_kj_per_mol": 13.6}